Relaxed molecules, calculated positions (Å). Atoms in the order of the SMILES, hydrogens last

atom x y z
N1 -3.82 0.33 2.05
C2 -2.83 0.83 1.74
C3 -1.56 1.45 1.34
C4 -0.42 0.47 1.41
C5 0.23 -0.04 0.36
C6 1.41 -0.94 0.59
C7 2.70 -0.34 0.09
O8 2.85 0.78 -0.33
O9 3.72 -1.22 0.18
C10 -0.12 0.24 -1.06
C11 -1.53 0.11 -1.56
C12 -0.50 -0.92 -1.95
H13 -1.67 1.84 0.33
H14 -1.37 2.29 2.00
H15 -0.10 0.19 2.41
H16 1.55 -1.17 1.64
H17 1.29 -1.90 0.07
H18 4.51 -0.76 -0.14
H19 0.50 0.99 -1.53
H20 -1.86 0.81 -2.32
H21 -2.29 -0.21 -0.86
H22 -0.13 -0.92 -2.96
H23 -0.59 -1.89 -1.50

Bonds of each atom but hydrogen, with their lengths:
N1: C2 1.15
C2: N1 1.15, C3 1.47
C3: C2 1.47, C4 1.50, H13 1.09, H14 1.09
C4: C3 1.50, C5 1.34, H15 1.09
C5: C4 1.34, C6 1.50, C10 1.49
C6: C5 1.50, C7 1.51, H16 1.08, H17 1.10
C7: C6 1.51, O8 1.21, O9 1.35
O8: C7 1.21
O9: C7 1.35, H18 0.97
C10: C5 1.49, C11 1.50, C12 1.51, H19 1.08
C11: C10 1.50, C12 1.51, H20 1.08, H21 1.08
C12: C10 1.51, C11 1.51, H22 1.08, H23 1.07

Double bonds: C4=C5, C7=O8
Triple bond: N1#C2

SMILES: N#CC/C=C(/CC(=O)O)C1CC1

---

atom x y z
C1 2.06 0.26 2.73
C2 2.08 0.31 1.23
O3 2.80 0.98 0.55
O4 1.14 -0.53 0.72
C5 1.11 -0.63 -0.68
C6 -0.23 -1.19 -1.11
C7 -1.36 -0.23 -0.88
C8 -2.07 0.45 -1.83
C9 -3.08 1.28 -1.28
C10 -3.12 1.21 0.08
S11 -1.93 0.15 0.70
N12 2.17 -1.56 -1.21
O13 2.92 -1.97 -0.36
H14 2.76 0.98 3.12
H15 1.05 0.47 3.08
H16 2.32 -0.75 3.05
H17 1.33 0.33 -1.15
H18 -0.39 -2.13 -0.58
H19 -0.18 -1.41 -2.17
H20 -1.87 0.34 -2.89
H21 -3.74 1.90 -1.87
H22 -3.78 1.74 0.75

Bonds of each atom but hydrogen, with their lengths:
C1: C2 1.50, H14 1.08, H15 1.09, H16 1.09
C2: C1 1.50, O3 1.20, O4 1.36
O3: C2 1.20
O4: C2 1.36, C5 1.40
C5: O4 1.40, C6 1.51, N12 1.51, H17 1.09
C6: C5 1.51, C7 1.50, H18 1.09, H19 1.08
C7: C6 1.50, C8 1.37, S11 1.72
C8: C7 1.37, C9 1.42, H20 1.08
C9: C8 1.42, C10 1.36, H21 1.08
C10: C9 1.36, S11 1.71, H22 1.08
S11: C7 1.72, C10 1.71
N12: C5 1.51, O13 1.21
O13: N12 1.21

Double bonds: C2=O3, N12=O13
Aromatic bonds: C7:C8, C7:S11, C8:C9, C9:C10, C10:S11

SMILES: CC(=O)O[C@H](Cc1cccs1)N=O